Computed electron affinities of radicals (isolated molecules, 298.15 K, ±2 kJ/mol)

radical,anion,electron affinity (kJ/mol)
C#Cc1ncc([NH])cn1,C#Cc1ncc([NH-])cn1,237
C=Cc1cnc([NH])nc1,C=Cc1cnc([NH-])nc1,248
[C]#Cc1ncc(N)cn1,[C-]#Cc1ncc(N)cn1,312
C#Cc1cnc([O])nc1,C#Cc1cnc([O-])nc1,332
[C]#Cc1cnc(O)nc1,[C-]#Cc1cnc(O)nc1,340
[C]#Cc1cnc(C)nc1,[C-]#Cc1cnc(C)nc1,342
[C]#Cc1cncnc1,[C-]#Cc1cncnc1,352